Enthalpies of homolysis (computed, gas phase, 298.15 K, some bonds left out, from a machine-learned potential, ±0.6 kcal/mol):

N#Cc1ccc(C=CCC=O)cc1

bond,radicals formed,enthalpy of homolysis (kcal/mol)
C-C,[C]#N + O=CCC=Cc1cc[c]cc1,134.3
C-C,N#Cc1cc[c]cc1 + [CH]=CCC=O,117.3
C-C,[CH]=Cc1ccc(C#N)cc1 + [CH2]C=O,93.7
C-C,[CH2]C=Cc1ccc(C#N)cc1 + [CH]=O (formyl radical),63.5
C-H,N#Cc1[c]cc(C=CCC=O)cc1 + [H] (hydrogen atom),114.4
C-H,N#Cc1c[c]c(C=CCC=O)cc1 + [H] (hydrogen atom),112.9
C-H,N#Cc1ccc([C]=CCC=O)cc1 + [H] (hydrogen atom),103.2
C-H,N#Cc1ccc(C=[C]CC=O)cc1 + [H] (hydrogen atom),109.3
C-H,N#Cc1ccc(C=C[CH]C=O)cc1 + [H] (hydrogen atom),76.2
C-H,N#Cc1ccc(C=CC[C]=O)cc1 + [H] (hydrogen atom),89.3

O=C(Oc1nnsn1)C1CC(S)NCS1

bond,radicals formed,enthalpy of homolysis (kcal/mol)
C-O,[O]C(=O)C1CC(S)NCS1 + [c]1nnsn1,104.1
C-C,O=[C]Oc1nnsn1 + SC1C[CH]SCN1,86.1
C-S,O=C(Oc1nnsn1)C1C[CH]NCS1 + [SH] (sulfanyl radical),72.2
C-H,O=C(Oc1nnsn1)C1[CH]C(S)NCS1 + [H] (hydrogen atom),100.2
S-H,O=C(Oc1nnsn1)C1CC([S])NCS1 + [H] (hydrogen atom),88.5
N-H,O=C(Oc1nnsn1)C1CC(S)[N]CS1 + [H] (hydrogen atom),98.0
C-H,O=C(Oc1nnsn1)C1CC(S)N[CH]S1 + [H] (hydrogen atom),91.3